## Bond lengths and angles, computed (isolated molecules, atoms numbered as in the SMILES, hydrogens last)

### CC(=O)O[C@H]1C[C@H]1/C=C\C1CC1

bond: length (Å)
- C1-C2: 1.498
- C2=O3: 1.202
- C2-O4: 1.353
- O4-C5: 1.409
- C5-C6: 1.484
- C6-C7: 1.513
- C7-C8: 1.485
- C8=C9: 1.338
- C9-C10: 1.470
- C10-C11: 1.511
- C11-C12: 1.497
- C7-C5: 1.506
- C12-C10: 1.509

angle: value (degrees)
- C1-C2-O3: 125.8
- C1-C2-O4: 110.7
- O3-C2-O4: 123.5
- C2-O4-C5: 114.3
- O4-C5-C6: 115.2
- O4-C5-C7: 117.0
- C6-C5-C7: 60.8
- C5-C6-C7: 60.3
- C6-C7-C8: 119.0
- C6-C7-C5: 58.9
- C8-C7-C5: 119.3
- C7-C8-C9: 124.2
- C8-C9-C10: 125.8
- C9-C10-C11: 119.0

### C#CC/N=C(/CCC(=O)O)OC

bond: length (Å)
- C1#C2: 1.205
- C2-C3: 1.464
- C3-N4: 1.464
- N4=C5: 1.272
- C5-C6: 1.503
- C6-C7: 1.530
- C7-C8: 1.520
- C8=O9: 1.203
- C8-O10: 1.334
- C5-O11: 1.346
- O11-C12: 1.426

angle: value (degrees)
- C1-C2-C3: 179.1
- C2-C3-N4: 111.9
- C3-N4-C5: 117.7
- N4-C5-C6: 121.2
- N4-C5-O11: 119.9
- C6-C5-O11: 118.9
- C5-C6-C7: 114.9
- C6-C7-C8: 114.6
- C7-C8-O9: 122.4
- C7-C8-O10: 115.8
- O9-C8-O10: 121.8
- C5-O11-C12: 120.2

### C=C[C@H]1C[C@H]1N(C)C

bond: length (Å)
- C1=C2: 1.334
- C2-C3: 1.472
- C3-C4: 1.516
- C4-C5: 1.492
- C5-N6: 1.431
- N6-C7: 1.453
- N6-C8: 1.452
- C5-C3: 1.510

angle: value (degrees)
- C1-C2-C3: 123.8
- C2-C3-C4: 119.4
- C2-C3-C5: 120.3
- C4-C3-C5: 59.1
- C3-C4-C5: 60.3
- C4-C5-N6: 117.8
- C4-C5-C3: 60.7
- N6-C5-C3: 118.4
- C5-N6-C7: 110.5
- C5-N6-C8: 110.7
- C7-N6-C8: 110.9

### C=C[C@H]1C[C@@H]1N(C)C

bond: length (Å)
- C1=C2: 1.334
- C2-C3: 1.470
- C3-C4: 1.516
- C4-C5: 1.491
- C5-N6: 1.431
- N6-C7: 1.453
- N6-C8: 1.453
- C5-C3: 1.504

angle: value (degrees)
- C1-C2-C3: 124.5
- C2-C3-C4: 119.7
- C2-C3-C5: 119.7
- C4-C3-C5: 59.2
- C3-C4-C5: 60.0
- C4-C5-N6: 117.9
- C4-C5-C3: 60.8
- N6-C5-C3: 117.4
- C5-N6-C7: 110.6
- C5-N6-C8: 110.7
- C7-N6-C8: 110.9

### C[Si](C)(C)[C@H]1C(=O)N[C@H]1S(C)(=O)=O

bond: length (Å)
- C1-Si2: 1.857
- Si2-C3: 1.867
- Si2-C4: 1.867
- Si2-C5: 1.912
- C5-C6: 1.539
- C6=O7: 1.199
- C6-N8: 1.377
- N8-C9: 1.445
- C9-S10: 1.793
- S10-C11: 1.765
- S10=O12: 1.433
- S10=O13: 1.435
- C9-C5: 1.554

angle: value (degrees)
- C1-Si2-C3: 109.2
- C1-Si2-C4: 112.3
- C1-Si2-C5: 111.6
- C3-Si2-C4: 109.4
- C3-Si2-C5: 101.6
- C4-Si2-C5: 112.2
- Si2-C5-C6: 111.8
- Si2-C5-C9: 129.6
- C6-C5-C9: 84.3
- C5-C6-O7: 135.8
- C5-C6-N8: 91.8
- O7-C6-N8: 132.5
- C6-N8-C9: 94.7
- N8-C9-S10: 110.9